# Reaction enthalpies from bond strengths, computed (gas phase, 298.15 K, bond dissociation enthalpies in kcal/mol, ±0.5 kcal/mol)

CS(=O)(=O)C=CCC#N + chlorine, ClCl → hydrogen chloride, Cl + CS(=O)(=O)C=CC(Cl)C#N
Broken: H-C in CS(=O)(=O)C=CCC#N 82.8, Cl-Cl in chlorine, ClCl 57.8
Formed: H-Cl in hydrogen chloride, Cl 103.0, C-Cl in CS(=O)(=O)C=CC(Cl)C#N 59.2
ΔH = 140.6 - 162.2 = -21.6 kcal/mol